Calculated electron affinities of radicals (isolated molecules, 298.15 K, ±2 kJ/mol)

radical: anion; electron affinity (kJ/mol)
CSc1cnc([N]C(C)=O)cn1: CSc1cnc([N-]C(C)=O)cn1; 291.8
[CH2]C(=O)Nc1cnc(SC)cn1: [CH2-]C(=O)Nc1cnc(SC)cn1; 213.2
[CH2]C(=O)Oc1ccc(Cc2ccccc2)nn1: [CH2-]C(=O)Oc1ccc(Cc2ccccc2)nn1; 242.1
c1ccc(-c2ccc3c(c2)[N]C(C2CC2)=N3)cc1: c1ccc(-c2ccc3nc(C4CC4)[n-]c3c2)cc1; 298.4
[NH]CCCCCS: [NH-]CCCCCS; 96.7
NCCCCC[S]: NCCCCC[S-]; 214.5
COC(=O)[CH]CC(C)C(C)C: COC(=O)[CH-]CC(C)C(C)C; 161.4